# Calculated conformers (isolated molecules, atoms numbered as in the SMILES, hydrogens last, ±0.004 eV)

## CCO[C@@H]1[C@@H](SC)[C@@H](S(C)(=O)=O)[C@@]2(SC)C[C@@]12OCCC(N)=O

conformer: shape | relative energy (eV)
1: C1-C2-O3-C4 180°; C2-O3-C4-C5 -91°; C4-C5-S6-C7 -132°; C5-C8-S9-C10 -157°; C8-C13-S14-C15 -70° | 0.000
2: C1-C2-O3-C4 -179°; C2-O3-C4-C5 -84°; C4-C5-S6-C7 -130°; C5-C8-S9-C10 -152°; C8-C13-S14-C15 102°; hydrogen bond N22-H···O18 2.12 Å | 0.023
3: C1-C2-O3-C4 174°; C2-O3-C4-C5 -85°; C4-C5-S6-C7 -132°; C5-C8-S9-C10 81°; C8-C13-S14-C15 91°; hydrogen bond N22-H···O3 2.29 Å; hydrogen bond N22-H···O18 2.12 Å | 0.024
4: C1-C2-O3-C4 -85°; C2-O3-C4-C5 -88°; C4-C5-S6-C7 -131°; C5-C8-S9-C10 88°; C8-C13-S14-C15 -47°; hydrogen bond N22-H···O18 2.04 Å | 0.094
5: C1-C2-O3-C4 -80°; C2-O3-C4-C5 -103°; C4-C5-S6-C7 59°; C5-C8-S9-C10 169°; C8-C13-S14-C15 -68°; hydrogen bond N22-H···O3 2.02 Å | 0.123

## CCO[C@@H]1[C@H](SC)[C@@H](S(C)(=O)=O)[C@@]2(SC)C[C@@]12OCCC(N)=O

1: C1-C2-O3-C4 179°; C2-O3-C4-C5 -145°; C4-C5-S6-C7 146°; C5-C8-S9-C10 164°; C8-C13-S14-C15 -72° | 0.000
2: C1-C2-O3-C4 -83°; C2-O3-C4-C5 -79°; C4-C5-S6-C7 173°; C5-C8-S9-C10 170°; C8-C13-S14-C15 -68°; hydrogen bond N22-H···O18 2.11 Å | 0.020
3: C1-C2-O3-C4 -179°; C2-O3-C4-C5 -129°; C4-C5-S6-C7 133°; C5-C8-S9-C10 -154°; C8-C13-S14-C15 103° | 0.035
4: C1-C2-O3-C4 -177°; C2-O3-C4-C5 -162°; C4-C5-S6-C7 81°; C5-C8-S9-C10 173°; C8-C13-S14-C15 101° | 0.149
5: C1-C2-O3-C4 -179°; C2-O3-C4-C5 67°; C4-C5-S6-C7 59°; C5-C8-S9-C10 -77°; C8-C13-S14-C15 103° | 0.152